Calculated reaction enthalpies from bond strengths (isolated molecules, 298.15 K, bond dissociation enthalpies in kcal/mol, ±0.5 kcal/mol)

CS(=O)C=CCS + Br (hydrogen bromide) -> CS(=O)C=CBr + CS (methanethiol); broken C-C in CS(=O)C=CCS 94.4, Br-H in Br (hydrogen bromide) 87.2; formed C-Br in CS(=O)C=CBr 78.9, C-H in CS (methanethiol) 94.8; ΔH 181.6 - 173.7 = 7.9 kcal/mol